**Isomers of C9H15NO2 (calculated, isolated molecules, 298.15 K, ±0.2 kcal/mol)**

| isomer | enthalpy above the lowest of these (kcal/mol) |
| --- | --- |
| NC(=O)[C@@H]1C[C@@H]2CCCO[C@@H]2C1 | 0.0 |
| NC(=O)[C@@H]1C[C@@H]2CCCO[C@H]2C1 | 3.8 |
| NC(=O)[C@@H]1C[C@H]2CCCO[C@@H]2C1 | 3.9 |
| NC(=O)[C@@H]1C[C@H]2CCCO[C@H]2C1 | 4.6 |